## Reaction enthalpies from bond strengths, calculated (isolated molecules, 298.15 K, bond dissociation enthalpies in kcal/mol, ±0.5 kcal/mol)

COC1CC1C=CN + F (hydrogen fluoride) → NF + C=CC1CC1OC; broken N-C in COC1CC1C=CN 102.5, F-H in F (hydrogen fluoride) 136.3; formed N-F in NF 69.7, C-H in C=CC1CC1OC 111.5; ΔH 238.8 - 181.2 = 57.6 kcal/mol

CSC=CC1CC1 + N (ammonia) → CSN + C=CC1CC1 (vinylcyclopropane); broken S-C in CSC=CC1CC1 84.1, N-H in N (ammonia) 107.2; formed S-N in CSN 67.1, C-H in C=CC1CC1 (vinylcyclopropane) 110.3; ΔH 191.3 - 177.4 = 13.9 kcal/mol

FC(F)(F)C=CC1CC1 + S (hydrogen sulfide) → SC1CC1 (mercaptocyclopropane) + C=CC(F)(F)F; broken C-C in FC(F)(F)C=CC1CC1 112.6, S-H in S (hydrogen sulfide) 90.9; formed C-S in SC1CC1 (mercaptocyclopropane) 83.5, C-H in C=CC(F)(F)F 112.8; ΔH 203.5 - 196.3 = 7.2 kcal/mol